**Bond lengths and angles, computed (gas phase, atoms numbered as in the SMILES, hydrogens last)**

**O=C(O[C@H]1CCNC1)[C@H]1CCNC1**

bond,length (Å)
O1=C2,1.208
C2-O3,1.344
O3-C4,1.449
C4-C5,1.525
C5-C6,1.551
C6-N7,1.469
N7-C8,1.461
C2-C9,1.505
C9-C10,1.555
C10-C11,1.545
C11-N12,1.461
N12-C13,1.459
C8-C4,1.525
C13-C9,1.540

angle,value (degrees)
O1-C2-O3,123.6
O1-C2-C9,124.9
O3-C2-C9,111.4
C2-O3-C4,115.8
O3-C4-C5,106.7
O3-C4-C8,109.3
C5-C4-C8,103.4
C4-C5-C6,104.5
C5-C6-N7,107.4
C6-N7-C8,104.2
N7-C8-C4,105.4
C2-C9-C10,109.1
C2-C9-C13,111.0
C10-C9-C13,103.6

**O=C(O[C@H]1CCNC1)[C@@H]1CCNC1**

bond,length (Å)
O1=C2,1.205
C2-O3,1.346
O3-C4,1.448
C4-C5,1.528
C5-C6,1.550
C6-N7,1.467
N7-C8,1.461
C2-C9,1.506
C9-C10,1.540
C10-C11,1.526
C11-N12,1.462
N12-C13,1.458
C8-C4,1.527
C13-C9,1.548

angle,value (degrees)
O1-C2-O3,123.6
O1-C2-C9,125.9
O3-C2-C9,110.5
C2-O3-C4,115.7
O3-C4-C5,106.7
O3-C4-C8,109.5
C5-C4-C8,103.6
C4-C5-C6,104.5
C5-C6-N7,107.2
C6-N7-C8,103.8
N7-C8-C4,105.6
C2-C9-C10,113.6
C2-C9-C13,109.5
C10-C9-C13,104.5